Computed isomers of C9H7NOS (isolated molecules, 298.15 K, ±0.2 kcal/mol)

isomer: relative enthalpy (kcal/mol)
C#C[C@@H]1C(=O)N[C@@H]1c1cccs1: 0.7
C#C[C@@H]1C(=O)N[C@H]1c1cccs1: 0.0